A relaxed molecule, calculated positions (nm). Atoms in no particular order

{"atoms": ["O", "C", "H", "H", "C", "O", "B", "O", "C", "H", "H", "H", "C", "O", "C", "N", "H"],
 "positions": [[-0.1676, -0.0537, 0.1268], [0.012, 0.0041, -0.0162], [0.1122, 0.043, -0.0247], [-0.2038, -0.0771, 0.038], [0.1417, 0.01, -0.2751], [0.1525, 0.0884, 0.2341], [0.0277, 0.0373, 0.2416], [-0.0367, 0.023, 0.3598], [-0.0442, -0.0059, 0.1074], [0.1881, 0.1118, 0.3201], [-0.018, -0.1158, -0.3257], [-0.0562, 0.0552, -0.3245], [-0.0614, -0.0367, -0.1332], [-0.1759, -0.0822, -0.1279], [-0.0004, -0.0225, -0.2723], [0.2544, 0.0356, -0.2757], [-0.1243, -0.0146, 0.3479]]}

Bonds of each atom but hydrogen, with their lengths:
O1: H4 0.0987, C9 0.1337
C2: H3 0.1078, C9 0.1361, C13 0.1440
C5: C15 0.1458, N16 0.1156
O6: B7 0.1351, H10 0.0960
B7: O6 0.1351, O8 0.1354, C9 0.1583
O8: B7 0.1354, H17 0.0961
C9: O1 0.1337, C2 0.1361, B7 0.1583
C13: C2 0.1440, O14 0.1233, C15 0.1525
O14: C13 0.1233
C15: C5 0.1458, H11 0.1089, H12 0.1090, C13 0.1525
N16: C5 0.1156

Double bonds: C2=C9, C13=O14
Triple bond: C5#N16

SMILES: N#CCC(=O)/C=C(\O)B(O)O

Atoms in the order of the SMILES: N16, C5, C15, C13, O14, C2, C9, O1, B7, O6, O8